## Computed bonds broken and formed (isolated molecules, 298.15 K, bond dissociation enthalpies in kJ/mol, ±2 kJ/mol)

CS(=O)(=O)C1CCCC(Cl)C1 + hydrogen chloride (Cl) → chlorine (ClCl) + methylsulfonylcyclohexane (CS(=O)(=O)C1CCCCC1)
Broken: Cl-C in CS(=O)(=O)C1CCCC(Cl)C1 358.4, Cl-H in hydrogen chloride (Cl) 431.1
Formed: Cl-Cl in chlorine (ClCl) 242.0, C-H in methylsulfonylcyclohexane (CS(=O)(=O)C1CCCCC1) 415.0
ΔH = 789.5 - 657.0 = 132.5 kJ/mol